Electron affinities of radicals, computed (isolated molecules, 298.15 K, ±3 kJ/mol)

{"radical": "O=C(C[N]OCC(=O)c1cnc2cccnc2c1)Nc1nnsn1", "anion": "O=C(C[N-]OCC(=O)c1cnc2cccnc2c1)Nc1nnsn1", "electron_affinity_kj_per_mol": 192.8}
{"radical": "O=C(CNO[CH]C(=O)c1cnc2cccnc2c1)Nc1nnsn1", "anion": "O=C(CNO[CH-]C(=O)c1cnc2cccnc2c1)Nc1nnsn1", "electron_affinity_kj_per_mol": 282.8}
{"radical": "O=C(CNOCC(=O)c1cnc2cccnc2c1)[N]c1nnsn1", "anion": "O=C(CNOCC(=O)c1cnc2cccnc2c1)[N-]c1nnsn1", "electron_affinity_kj_per_mol": 370.1}